## Conformers, calculated (isolated molecules, atoms numbered as in the SMILES, hydrogens last, ±0.1 kcal/mol)

### O=C(Nc1nnc(CCc2ccncc2)o1)ONc1cscn1

conformer	shape	energy above the lowest (kcal/mol)
1	O1-C2-N3-C4 14°; C2-N3-C4-N5 172°; N6-C7-C8-C9 -82°; C7-C8-C9-C10 -43°; C8-C9-C10-C11 94°	0.00
2	O1-C2-N3-C4 -18°; C2-N3-C4-N5 -144°; N6-C7-C8-C9 127°; C7-C8-C9-C10 -53°; C8-C9-C10-C11 103°	1.39
3	O1-C2-N3-C4 -9°; C2-N3-C4-N5 -142°; N6-C7-C8-C9 128°; C7-C8-C9-C10 -56°; C8-C9-C10-C11 99°	1.90
4	O1-C2-N3-C4 1°; C2-N3-C4-N5 179°; N6-C7-C8-C9 -24°; C7-C8-C9-C10 -71°; C8-C9-C10-C11 98°	3.02
5	O1-C2-N3-C4 -3°; C2-N3-C4-N5 -170°; N6-C7-C8-C9 26°; C7-C8-C9-C10 71°; C8-C9-C10-C11 82°	3.14

### O=C(Nc1nnc(Cl)c(C[C@@H]2CCOC2)n1)c1ccccc1

conformer	shape	energy above the lowest (kcal/mol)
1	O1-C2-N3-C4 1°; C2-N3-C4-N5 -153°; C7-C9-C10-C11 177°; C9-C10-C11-C12 -69°; O1-C2-C17-C18 20°	0.00
2	O1-C2-N3-C4 150°; C2-N3-C4-N5 176°; C7-C9-C10-C11 179°; C9-C10-C11-C12 -74°; O1-C2-C17-C18 -39°	0.21
3	O1-C2-N3-C4 -2°; C2-N3-C4-N5 148°; C7-C9-C10-C11 -86°; C9-C10-C11-C12 -63°; O1-C2-C17-C18 -20°	0.75
4	O1-C2-N3-C4 2°; C2-N3-C4-N5 -151°; C7-C9-C10-C11 85°; C9-C10-C11-C12 176°; O1-C2-C17-C18 20°	1.16
5	O1-C2-N3-C4 -2°; C2-N3-C4-N5 159°; C7-C9-C10-C11 107°; C9-C10-C11-C12 -66°; O1-C2-C17-C18 158°	1.32

### O=C(Nc1nnc(O[C@@H]2CCNCO2)s1)c1ccnnc1CCO

conformer	shape	energy above the lowest (kcal/mol)
1	O1-C2-N3-C4 -1°; C2-N3-C4-N5 -180°; N6-C7-O8-C9 -143°; C7-O8-C9-C10 180°; O1-C2-C16-C17 133°; O8 on C9 axial; hydrogen bond O24-H···N20 2.11 Å	0.00
2	O1-C2-N3-C4 0°; C2-N3-C4-N5 179°; N6-C7-O8-C9 15°; C7-O8-C9-C10 -164°; O1-C2-C16-C17 133°; O8 on C9 axial	0.03
3	O1-C2-N3-C4 -3°; C2-N3-C4-N5 -178°; N6-C7-O8-C9 17°; C7-O8-C9-C10 -165°; O1-C2-C16-C17 138°; O8 on C9 axial	0.51
4	O1-C2-N3-C4 0°; C2-N3-C4-N5 179°; N6-C7-O8-C9 13°; C7-O8-C9-C10 -163°; O1-C2-C16-C17 134°; O8 on C9 axial	1.84
5	O1-C2-N3-C4 3°; C2-N3-C4-N5 179°; N6-C7-O8-C9 9°; C7-O8-C9-C10 -160°; O1-C2-C16-C17 70°; O8 on C9 axial	2.19

### O=C(Nc1nnc2c(n1)CCO2)[C@@H]1CCC[C@H]1CO

conformer	shape	energy above the lowest (kcal/mol)
1	O1-C2-N3-C4 179°; C2-N3-C4-N5 -21°; O1-C2-C13-C14 45°; C16-C17-C18-O19 58°; C17-C18-O19-H35 78°; hydrogen bond O19-H···N5 2.03 Å	0.00
2	O1-C2-N3-C4 -173°; C2-N3-C4-N5 -14°; O1-C2-C13-C14 35°; C16-C17-C18-O19 61°; C17-C18-O19-H35 83°; hydrogen bond O19-H···N5 2.10 Å	0.26
3	O1-C2-N3-C4 174°; C2-N3-C4-N5 1°; O1-C2-C13-C14 109°; C16-C17-C18-O19 174°; C17-C18-O19-H35 36°; hydrogen bond O19-H···O1 2.23 Å	0.80
4	O1-C2-N3-C4 -178°; C2-N3-C4-N5 175°; O1-C2-C13-C14 17°; C16-C17-C18-O19 179°; C17-C18-O19-H35 -7°; hydrogen bond O19-H···N9 1.97 Å	0.93
5	O1-C2-N3-C4 5°; C2-N3-C4-N5 147°; O1-C2-C13-C14 11°; C16-C17-C18-O19 180°; C17-C18-O19-H35 174°; hydrogen bond N3-H···O19 1.98 Å	0.99